Calculated bond strengths (gas phase, 298.15 K, ±0.02 eV)

**CC(C)(C)C[SiH3]**

| bond | radicals formed | bond dissociation enthalpy (eV) |
| --- | --- | --- |
| C-H | [CH2]C(C)(C)C[SiH3] + [H] | 4.435 |
| C-H | CC(C)(C)[CH][SiH3] + [H] | 4.221 |
| Si-H | CC(C)(C)C[SiH2] + [H] | 3.993 |
| C-Si | [CH2]C(C)(C)C + [SiH3] | 3.707 |
| C-C | [CH3] + C[C](C)C[SiH3] | 3.679 |
| C-C | C[C](C)C + [CH2][SiH3] | 3.608 |

**CC(=O)CC=CN**

| bond | radicals formed | bond dissociation enthalpy (eV) |
| --- | --- | --- |
| C-H | CC(=O)C[C]=CN + [H] | 4.884 |
| C-H | CC(=O)CC=[C]N + [H] | 4.675 |
| C-N | [CH]=CCC(C)=O + [NH2] | 4.547 |
| C-C | [CH2]C(C)=O + [CH]=CN | 4.287 |
| C-H | [CH2]C(=O)CC=CN + [H] | 4.265 |
| N-H | CC(=O)CC=C[NH] + [H] | 3.844 |
| C-C | [CH3] + NC=CC[C]=O | 3.704 |
| C-H | CC(=O)[CH]C=CN + [H] | 3.227 |
| C-C | C[C]=O + [CH2]C=CN | 2.973 |

**ONC1CCCC1O**

| bond | radicals formed | bond dissociation enthalpy (eV) |
| --- | --- | --- |
| O-H | [O]C1CCCC1NO + [H] | 4.556 |
| C-H | ONC1[CH]CCC1O + [H] | 4.301 |
| C-H | ONC1CC[CH]C1O + [H] | 4.267 |
| C-H | ONC1C[CH]CC1O + [H] | 4.228 |
| C-O | ONC1[CH]CCC1 + [OH] | 4.137 |
| C-H | ONC1CCC[C]1O + [H] | 4.008 |
| C-H | ON[C]1CCCC1O + [H] | 4.005 |
| N-H | O[N]C1CCCC1O + [H] | 3.578 |
| O-H | [O]NC1CCCC1O + [H] | 3.272 |
| C-N | [NH]O + OC1[CH]CCC1 | 3.048 |
| N-O | [OH] + [NH]C1CCCC1O | 2.717 |

**CC(=O)CNC(N)=S**

| bond | radicals formed | bond dissociation enthalpy (eV) |
| --- | --- | --- |
| N-H | CC(=O)C[N]C(N)=S + [H] | 4.345 |
| N-H | CC(=O)CNC([NH])=S + [H] | 4.229 |
| C-H | [CH2]C(=O)CNC(N)=S + [H] | 4.175 |
| C-N | CC(=O)CN[C]=S + [NH2] | 4.054 |
| C-N | CC(=O)C[NH] + N[C]=S | 4.048 |
| C-C | [CH3] + NC(=S)NC[C]=O | 3.826 |
| C-H | CC(=O)[CH]NC(N)=S + [H] | 3.543 |
| C-C | C[C]=O + [CH2]NC(N)=S | 3.378 |
| C-N | [CH2]C(C)=O + [NH]C(N)=S | 3.325 |

**COC1CCC(CN)C1**

| bond | radicals formed | bond dissociation enthalpy (eV) |
| --- | --- | --- |
| N-H | COC1CCC(C[NH])C1 + [H] | 4.314 |
| C-H | COC1[CH]C(CN)CC1 + [H] | 4.225 |
| C-H | COC1[CH]CC(CN)C1 + [H] | 4.218 |
| C-H | COC1C[CH]C(CN)C1 + [H] | 4.213 |
| C-H | COC1CC[C](CN)C1 + [H] | 4.145 |
| C-H | [CH2]OC1CCC(CN)C1 + [H] | 4.140 |
| C-H | CO[C]1CCC(CN)C1 + [H] | 4.076 |
| C-H | COC1CCC([CH]N)C1 + [H] | 4.002 |
| C-N | [CH2]C1CCC(OC)C1 + [NH2] | 3.707 |
| C-O | C[O] + NCC1C[CH]CC1 | 3.653 |
| C-O | [CH3] + NCC1CCC([O])C1 | 3.586 |
| C-C | COC1C[CH]CC1 + [CH2]N | 3.447 |

**COCC(C)(C)Br**

| bond | radicals formed | bond dissociation enthalpy (eV) |
| --- | --- | --- |
| C-H | [CH2]C(C)(Br)COC + [H] | 4.352 |
| C-H | [CH2]OCC(C)(C)Br + [H] | 4.191 |
| C-H | CO[CH]C(C)(C)Br + [H] | 3.987 |
| C-C | COC[C](C)Br + [CH3] | 3.881 |
| C-C | [CH2]OC + C[C](C)Br | 3.698 |
| C-O | C[O] + [CH2]C(C)(C)Br | 3.640 |
| C-O | [CH3] + CC(C)(Br)C[O] | 3.617 |
| C-Br | COC[C](C)C + [Br] | 3.115 |

**NC=CCC(F)F**

| bond | radicals formed | bond dissociation enthalpy (eV) |
| --- | --- | --- |
| C-F | NC=CC[CH]F + [F] | 5.299 |
| C-H | NC=[C]CC(F)F + [H] | 4.860 |
| C-H | N[C]=CCC(F)F + [H] | 4.645 |
| C-C | [CH]=CN + [CH2]C(F)F | 4.575 |
| C-N | [NH2] + [CH]=CCC(F)F | 4.483 |
| C-H | NC=CC[C](F)F + [H] | 4.420 |
| N-H | [NH]C=CCC(F)F + [H] | 3.803 |
| C-H | NC=C[CH]C(F)F + [H] | 3.708 |
| C-C | [CH2]C=CN + F[CH]F | 3.450 |

**COCNC(=O)CS**

| bond | radicals formed | bond dissociation enthalpy (eV) |
| --- | --- | --- |
| N-H | COC[N]C(=O)CS + [H] | 4.758 |
| C-N | COC[NH] + O=[C]CS | 4.264 |
| C-N | [CH2]OC + [NH]C(=O)CS | 4.235 |
| C-H | [CH2]OCNC(=O)CS + [H] | 4.199 |
| C-H | CO[CH]NC(=O)CS + [H] | 4.097 |
| S-H | COCNC(=O)C[S] + [H] | 3.771 |
| C-H | COCNC(=O)[CH]S + [H] | 3.706 |
| C-O | [CH3] + [O]CNC(=O)CS | 3.668 |
| C-O | C[O] + [CH2]NC(=O)CS | 3.567 |
| C-C | COCN[C]=O + [CH2]S | 3.536 |
| C-S | [CH2]C(=O)NCOC + [SH] | 3.093 |